Isomers, computed (gas phase, 298.15 K)

**C10H18N2O2 (±0.2 kcal/mol)**

isomer: ΔH relative to the lowest isomer listed (kcal/mol)
- CC(=O)N1COC[C@H]2CNCCC[C@H]21: 0.0
- CC(=O)N1COC[C@H]2CNCCC[C@@H]21: 0.9

**C13H10ClNO3 (±0.8 kcal/mol)**

- CC(=O)c1c(/C=N/O)cc(Cl)c2cccc(O)c12: 0.0
- O=[N+]([O-])c1ccc(Cc2ccc(O)c(Cl)c2)cc1: 24.0